A molecule relaxed and distorted, calculated positions (Å). Atoms in the order of the SMILES, hydrogens last

O=C1C=CC=C[C@H]1Br

Relaxed:
| atom | x (Å) | y (Å) | z (Å) |
| --- | --- | --- | --- |
| O1 | 0.702 | -1.020 | -2.280 |
| C2 | 0.460 | -0.481 | -1.220 |
| C3 | 1.474 | -0.288 | -0.177 |
| C4 | 1.099 | -0.016 | 1.087 |
| C5 | -0.298 | 0.161 | 1.458 |
| C6 | -1.268 | 0.172 | 0.531 |
| C7 | -0.944 | 0.011 | -0.907 |
| Br8 | -1.065 | 1.798 | -1.742 |
| H9 | 2.504 | -0.454 | -0.455 |
| H10 | 1.846 | 0.063 | 1.865 |
| H11 | -0.542 | 0.302 | 2.501 |
| H12 | -2.303 | 0.338 | 0.798 |
| H13 | -1.665 | -0.584 | -1.457 |

0.551 eV higher:
| atom | x (Å) | y (Å) | z (Å) |
| --- | --- | --- | --- |
| O1 | 0.684 | -0.984 | -2.307 |
| C2 | 0.467 | -0.538 | -1.168 |
| C3 | 1.442 | -0.300 | -0.169 |
| C4 | 1.085 | 0.076 | 1.078 |
| C5 | -0.321 | 0.138 | 1.502 |
| C6 | -1.261 | 0.216 | 0.549 |
| C7 | -0.933 | 0.107 | -0.887 |
| Br8 | -1.152 | 1.741 | -1.734 |
| H9 | 2.506 | -0.426 | -0.426 |
| H10 | 1.837 | 0.111 | 1.872 |
| H11 | -0.582 | 0.337 | 2.493 |
| H12 | -2.259 | 0.320 | 0.862 |
| H13 | -1.676 | -0.558 | -1.469 |